Reaction enthalpies from bond strengths (calculated, isolated molecules, 298.15 K, bond dissociation enthalpies in kcal/mol, ±0.5 kcal/mol)

CSc1cscc1C(N)=O + water (O) -> NC(=O)c1cscc1O + methanethiol (CS)
Broken: C-S in CSc1cscc1C(N)=O 89.1, O-H in water (O) 118.6
Formed: C-O in NC(=O)c1cscc1O 116.4, S-H in methanethiol (CS) 86.1
ΔH = 207.7 - 202.5 = 5.2 kcal/mol

CSc1cscc1CN + water (O) -> NCO + CSc1ccsc1
Broken: C-C in CSc1cscc1CN 99.8, O-H in water (O) 118.6
Formed: C-O in NCO 92.4, C-H in CSc1ccsc1 115.8
ΔH = 218.4 - 208.2 = 10.2 kcal/mol

CSc1cscc1CO + hydrogen ([H][H]) -> OCc1cscc1S + methane (C)
Broken: S-C in CSc1cscc1CO 64.4, H-H in hydrogen ([H][H]) 104.1
Formed: S-H in OCc1cscc1S 78.2, C-H in methane (C) 104.7
ΔH = 168.5 - 182.9 = -14.4 kcal/mol

CSc1cscc1F + chloromethane (CCl) -> dimethyl sulfide (CSC) + Fc1cscc1Cl
Broken: S-C in CSc1cscc1F 89.9, C-Cl in chloromethane (CCl) 83.6
Formed: S-C in dimethyl sulfide (CSC) 72.8, C-Cl in Fc1cscc1Cl 97.8
ΔH = 173.5 - 170.6 = 2.9 kcal/mol

CSc1cscc1N(C)C + hydrogen fluoride (F) -> CSc1cscc1F + dimethylamine (CNC)
Broken: C-N in CSc1cscc1N(C)C 97.8, F-H in hydrogen fluoride (F) 136.3
Formed: C-F in CSc1cscc1F 125.7, N-H in dimethylamine (CNC) 93.8
ΔH = 234.1 - 219.5 = 14.6 kcal/mol